# Computed bond strengths (gas phase, 298.15 K, some bonds left out, from a machine-learned potential, ±2 kJ/mol)

## CS(=O)(=O)C(=Cc1ccccc1)C1CC(Cl)(S(C)(=O)=O)S1

bond: radicals formed, bond dissociation enthalpy (kJ/mol)
C-C: [CH]=C(C1CC(Cl)(S(C)(=O)=O)S1)S(C)(=O)=O + [c]1ccccc1, 483.4
C-H: CS(=O)(=O)C(=Cc1cc[c]cc1)C1CC(Cl)(S(C)(=O)=O)S1 + [H], 473.1
C-H: CS(=O)(=O)C(=Cc1c[c]ccc1)C1CC(Cl)(S(C)(=O)=O)S1 + [H], 473.1
C-H: CS(=O)(=O)C(=Cc1[c]cccc1)C1CC(Cl)(S(C)(=O)=O)S1 + [H], 464.8
C-H: [CH2]S(=O)(=O)C1(Cl)CC(C(=Cc2ccccc2)S(C)(=O)=O)S1 + [H], 437.7
C-H: [CH2]S(=O)(=O)C(=Cc1ccccc1)C1CC(Cl)(S(C)(=O)=O)S1 + [H], 430.6
C-H: CS(=O)(=O)C(=[C]c1ccccc1)C1CC(Cl)(S(C)(=O)=O)S1 + [H], 424.7
C-H: CS(=O)(=O)C(=Cc1ccccc1)C1[CH]C(Cl)(S(C)(=O)=O)S1 + [H], 417.1
C-C: CS(=O)(=O)[C]=Cc1ccccc1 + CS(=O)(=O)C1(Cl)C[CH]S1, 411.8
C-S: C[S](=O)=O + CS(=O)(=O)C1(Cl)CC([C]=Cc2ccccc2)S1, 329.9
C-H: CS(=O)(=O)C(=Cc1ccccc1)[C]1CC(Cl)(S(C)(=O)=O)S1 + [H], 328.1
C-Cl: CS(=O)(=O)[C]1CC(C(=Cc2ccccc2)S(C)(=O)=O)S1 + [Cl], 314.4
C-S: CS(=O)(=O)C(=Cc1ccccc1)C1CC(Cl)([S](=O)=O)S1 + [CH3], 305.6
C-S: [CH3] + CS(=O)(=O)C1(Cl)CC(C(=Cc2ccccc2)[S](=O)=O)S1, 297.0
C-S: CS(=O)(=O)C(=Cc1ccccc1)C1C[C](Cl)S1 + C[S](=O)=O, 266.5

## O=C(NCCO)NCc1ccccc1

C-H: O=C(NCCO)NCc1cc[c]cc1 + [H], 471.9
C-H: O=C(NCCO)NCc1c[c]ccc1 + [H], 470.9
C-H: O=C(NCCO)NCc1[c]cccc1 + [H], 470.0
O-H: [O]CCNC(=O)NCc1ccccc1 + [H], 441.4
N-H: O=C([N]Cc1ccccc1)NCCO + [H], 427.2
N-H: O=C([N]CCO)NCc1ccccc1 + [H], 425.5
C-O: [CH2]CNC(=O)NCc1ccccc1 + [OH], 405.2
C-C: [CH2]NC(=O)NCCO + [c]1ccccc1, 403.9
C-N: O=[C]NCCO + [NH]Cc1ccccc1, 400.0
C-N: O=[C]NCc1ccccc1 + [NH]CCO, 396.0
C-H: O=C(N[CH]CO)NCc1ccccc1 + [H], 394.3
C-N: [NH]C(=O)NCc1ccccc1 + [CH2]CO, 389.5
C-H: O=C(NC[CH]O)NCc1ccccc1 + [H], 385.6
C-H: O=C(N[CH]c1ccccc1)NCCO + [H], 350.1
C-C: [CH2]NC(=O)NCc1ccccc1 + [CH2]O, 348.1
C-N: [NH]C(=O)NCCO + [CH2]c1ccccc1, 332.1

## C=Cc1nc2ccccc2[nH]1

C-C: [CH]=C + [c]1nc2ccccc2[nH]1, 510.3
C-H: C=Cc1nc2[c]cccc2[nH]1 + [H], 479.3
C-H: C=Cc1nc2ccc[c]c2[nH]1 + [H], 474.6
C-H: C=Cc1nc2c[c]ccc2[nH]1 + [H], 473.2
C-H: C=Cc1nc2cc[c]cc2[nH]1 + [H], 473.2
C-H: [CH]=Cc1nc2ccccc2[nH]1 + [H], 463.3
C-H: C=[C]c1nc2ccccc2[nH]1 + [H], 447.7
N-H: C=CC1=Nc2ccccc2[N]1 + [H], 403.4

## CP(C)BCB(O)O

B-O: CP(C)BC[B]O + [OH], 622.3
O-H: CP(C)BCB([O])O + [H], 475.8
B-H: CP(C)[B]CB(O)O + [H], 422.2
C-B: [BH]P(C)C + [CH2]B(O)O, 408.2
C-B: [CH2]BP(C)C + O[B]O, 404.5
C-H: [CH2]P(C)BCB(O)O + [H], 382.0
C-H: CP(C)B[CH]B(O)O + [H], 373.7
B-P: C[P]C + [BH]CB(O)O, 358.1
C-P: [CH3] + C[P]BCB(O)O, 310.0

## C=CCOC(=O)C(O)C(=O)O

C-H: [CH]=CCOC(=O)C(O)C(=O)O + [H], 473.1
O-H: C=CCOC(=O)C([O])C(=O)O + [H], 469.5
O-H: C=CCOC(=O)C(O)C([O])=O + [H], 467.9
C-O: C=CCOC(=O)C(O)[C]=O + [OH], 458.7
C-H: C=[C]COC(=O)C(O)C(=O)O + [H], 456.5
C-O: C=CC[O] + O=[C]C(O)C(=O)O, 424.9
C-C: [CH]=C + [CH2]OC(=O)C(O)C(=O)O, 423.1
C-O: C=CCOC(=O)[CH]C(=O)O + [OH], 363.7
C-H: C=C[CH]OC(=O)C(O)C(=O)O + [H], 353.8
C-H: C=CCOC(=O)[C](O)C(=O)O + [H], 350.0
C-O: [CH2]C=C + [O]C(=O)C(O)C(=O)O, 324.1
C-C: C=CCO[C]=O + O=C(O)[CH]O, 313.7
C-C: C=CCOC(=O)[CH]O + O=[C]O, 311.5

## O=C(OC1(C(=O)OCBr)CCCCCC1)C1CNCCCO1

C-O: O=[C]C1CNCCCO1 + [O]C1(C(=O)OCBr)CCCCCC1, 413.4
C-H: O=C(OC1(C(=O)OCBr)CCCCCC1)C1CNC[CH]CO1 + [H], 411.8
C-H: O=C(OC1(C(=O)O[CH]Br)CCCCCC1)C1CNCCCO1 + [H], 411.7
C-H: O=C(OC1(C(=O)OCBr)[CH]CCCCC1)C1CNCCCO1 + [H], 410.1
C-H: O=C(OC1(C(=O)OCBr)C[CH]CCCC1)C1CNCCCO1 + [H], 407.4
C-H: O=C(OC1(C(=O)OCBr)CC[CH]CCC1)C1CNCCCO1 + [H], 406.0
C-O: O=[C]C1(OC(=O)C2CNCCCO2)CCCCCC1 + [O]CBr, 402.2
N-H: O=C(OC1(C(=O)OCBr)CCCCCC1)C1C[N]CCCO1 + [H], 398.6
C-H: O=C(OC1(C(=O)OCBr)CCCCCC1)C1CNCC[CH]O1 + [H], 397.6
C-H: O=C(OC1(C(=O)OCBr)CCCCCC1)C1CN[CH]CCO1 + [H], 392.3
C-H: O=C(OC1(C(=O)OCBr)CCCCCC1)C1[CH]NCCCO1 + [H], 386.0
C-C: O=C(O[C]1CCCCCC1)C1CNCCCO1 + O=[C]OCBr, 378.3
C-C: O=[C]OC1(C(=O)OCBr)CCCCCC1 + [CH]1CNCCCO1, 377.1
C-O: [O]C(=O)C1(OC(=O)C2CNCCCO2)CCCCCC1 + [CH2]Br, 366.5
C-H: O=C(OC1(C(=O)OCBr)CCCCCC1)[C]1CNCCCO1 + [H], 349.5
C-Br: [CH2]OC(=O)C1(OC(=O)C2CNCCCO2)CCCCCC1 + [Br], 285.3